Calculated geometry (gas phase, Å, at the energy minimum)

15
C3H8N2O2
O -0.0886 0.6347 1.1917
N -2.2468 -1.2863 -0.0427
H -1.9012 -1.1873 0.9026
H 2.3087 1.7330 1.2048
C -1.8333 -0.1494 -0.8270
H 0.0787 -0.2880 -1.7981
C 2.5189 0.7184 0.8771
O 1.6667 0.3594 -0.2125
H 2.3775 0.0380 1.7124
H -2.2410 0.7429 -0.3598
H -2.2478 -0.2329 -1.8285
H 3.5287 0.6445 0.4903
H -1.8746 -2.1458 -0.4223
N -0.3994 0.0496 -0.9831
C 0.3536 0.3691 0.0954

Structure: COC(=O)NCN

40
C13H20FNO4Si
N 0.4467 -2.1294 -1.1037
H -3.0000 1.8149 3.3453
H -1.4226 -0.5988 -0.9592
O 3.6617 -3.9744 -2.8350
H 4.4745 -4.4096 -3.1200
H -1.9997 3.8017 0.1397
H -2.3697 2.5453 -1.0050
O 4.7650 -4.1530 -0.8933
O -0.5784 -1.3160 0.7942
H -3.8383 2.6753 2.0536
C 0.4571 -1.9162 0.2043
C -0.0483 1.4334 2.0319
C 3.7872 -3.7983 -1.5027
H 3.4612 -3.1969 1.0792
C 1.5226 -2.2777 1.0491
C -1.7363 -0.9982 -0.0010
H -0.3693 4.0194 -1.5558
H 1.4564 -2.0636 2.1048
H -2.2841 -1.9256 -0.1755
C -2.5370 0.0068 0.7942
C -2.8556 2.4599 2.4774
H -3.4573 0.2254 0.2429
C 0.1729 2.0016 -1.8581
C -1.6307 2.8505 -0.2552
H -2.4266 3.4002 2.8254
Si -1.7345 1.6651 1.2099
H 1.4898 -2.9048 -2.7034
O 0.4864 0.8702 -1.0566
C -0.2876 3.1160 -0.9470
H -0.1020 0.7634 2.8921
C 2.6108 -2.8932 0.4860
H -0.6198 1.7545 -2.5729
C 2.6175 -3.1365 -0.8958
H 0.7101 1.0625 1.3466
H 0.4920 3.3056 -0.2062
H 0.5861 0.0931 -1.6137
F 0.3802 2.6939 2.5058
C 1.5193 -2.7370 -1.6360
H 1.0530 2.3203 -2.4228
H -2.8528 -0.4499 1.7366

Structure: C[Si@](CF)(CCCO)CCOc1ccc(C(=O)O)cn1